Tautomers, computed (gas phase, 298.15 K, ±0.6 kcal/mol):

tautomer A: tautomer B; ΔH (A to B) (kcal/mol); ΔG (A to B) (kcal/mol)
- O=NCC(F)(CO)c1nnsc1Cl: OCC(F)(C=NO)c1nnsc1Cl; -14.1; -14.1